## Bonds broken and formed (calculated, gas phase, 298.15 K, bond dissociation enthalpies in kJ/mol, machine-learned potential, ±2 kJ/mol)

C=COC(C=C)CO + methane (C) → C=CC(CO)OC + ethylene (C=C): ΔH 42.6 kJ/mol
  broken: O-C in C=COC(C=C)CO 422.6, C-H in methane (C) 438.0
  formed: O-C in C=CC(CO)OC 355.9, C-H in ethylene (C=C) 462.1